## Reaction enthalpies from bond strengths, computed (gas phase, 298.15 K, bond dissociation enthalpies in kJ/mol, ±2 kJ/mol)

O=C=CC=Cc1ccco1 + chloromethane (CCl) -> 2-methylfuran (Cc1ccco1) + O=C=CC=CCl: ΔH 8.0 kJ/mol
  broken: C-C in O=C=CC=Cc1ccco1 537.1, C-Cl in chloromethane (CCl) 349.7
  formed: C-C in 2-methylfuran (Cc1ccco1) 472.5, C-Cl in O=C=CC=CCl 406.3